Interaction energies (computed, isolated molecules, molecules kept rigid in the shapes that they have in contact, zero with the same shapes far apart, ±0.1 kcal/mol)

**C#C/C=C/OC and acetonitrile (CC#N), C···C**

distance (Å): energy (kcal/mol)
2.99: -2.9
3.19: -4.7
3.39: -5.2
3.59: -4.9
3.79: -4.4
4.09: -3.5
4.39: -2.8
4.89: -1.8
5.39: -1.2
6.39: -0.6
7.39: -0.4
9.39: -0.2

**C=NC(=O)C[SiH3] and benzene (c1ccccc1), Si···C**

3.33: -2.3
3.53: -4.1
3.73: -4.5
3.93: -4.2
4.13: -3.7
4.43: -2.9
4.73: -2.2
5.23: -1.4
5.73: -0.9
6.73: -0.4
7.73: -0.2
9.73: -0.1

**COC[C@@H](F)Br and hydrogen fluoride (F), O···H**

1.26: 0.1
1.46: -7.8
1.66: -9.4
1.86: -8.6
2.06: -7.2
2.36: -5.1
2.66: -3.5
3.16: -1.9
3.66: -1.0
4.66: -0.4
5.66: -0.1
7.66: 0.0

**[SiH3]C1CCC1 and bromomethane (CBr), C···Br**

3.49: -1.3
3.69: -2.5
3.89: -2.7
4.09: -2.6
4.29: -2.2
4.59: -1.7
4.89: -1.3
5.39: -0.8
5.89: -0.5
6.89: -0.2
7.89: -0.1
9.89: 0.0

**CC#C/C=C/C and methanol (CO), C···H**

1.91: -2.6
2.11: -4.9
2.31: -5.5
2.51: -5.2
2.71: -4.5
3.01: -3.5
3.31: -2.5
3.81: -1.4
4.31: -0.8
5.31: -0.3
6.31: -0.1
8.31: 0.0

**CO[C@@H](O)C[SiH3] and ethylene oxide (C1CO1), H···O**

1.50: -2.6
1.70: -7.7
1.90: -8.7
2.10: -8.2
2.30: -7.0
2.60: -5.3
2.90: -3.9
3.40: -2.3
3.90: -1.4
4.90: -0.6
5.90: -0.3
7.90: -0.1